## Computed electron affinities of radicals (isolated molecules, 298.15 K, machine-learned potential, ±0.5 kcal/mol)

radical,anion,electron affinity (kcal/mol)
N[C](S)C(=O)OCC1CC1,N[C-](S)C(=O)OCC1CC1,29.5
NC([S])C(=O)OCC1CC1,NC([S-])C(=O)OCC1CC1,60.6
N[C](S)C(=O)OCF,N[C-](S)C(=O)OCF,37.2
NC([S])C(=O)OCF,NC([S-])C(=O)OCF,64.3
N[C](S)C(=O)OCO,N[C-](S)C(=O)OCO,37.5
NC([S])C(=O)OCO,NC([S-])C(=O)OCO,63.6